Geometry, calculated (isolated molecules, Å, at the energy minimum):

34
C13H18N2O
N -0.2107 0.4354 -0.1845
C -4.8308 1.5115 -0.9635
C -4.5848 2.8806 -0.9128
H -5.3746 3.5819 -1.1419
H 0.9454 -2.7150 1.5621
H 1.9022 0.0253 1.8573
C -1.5010 0.0467 -0.0181
H -1.3385 2.8192 0.0411
H 2.5684 -2.7321 -0.7069
N 1.6315 -2.0367 1.8665
C 3.3966 -0.7351 -0.4741
C -3.8184 0.6109 -0.6622
H 1.8317 -0.2091 -1.8692
H 2.1960 1.0299 -0.6828
H -3.9902 -0.4557 -0.6793
H 4.2601 -2.6861 -0.2564
H 3.1019 -3.4575 1.6674
H 4.0581 -0.6300 -1.3346
C 2.9575 -2.4091 1.4044
O -1.7937 -1.0798 0.3552
C 2.0707 -0.0497 -0.8155
H -3.1349 4.4083 -0.4980
H -0.0235 1.3023 -0.6547
C 3.2938 -2.2087 -0.0779
H 0.5209 -1.4741 -0.3582
H -5.8122 1.1479 -1.2329
C -3.3241 3.3459 -0.5570
H 3.6857 -1.8380 1.9893
C 1.1683 -0.7089 1.5123
H 0.2423 -0.5260 2.0553
C 0.8762 -0.5102 0.0132
H 3.8833 -0.2010 0.3456
C -2.5474 1.0721 -0.3238
C -2.3061 2.4445 -0.2654

Structure: O=C(N[C@H]1CCCCNC1)c1ccccc1

20
C7H11PS
H -0.6590 -1.1345 -2.3774
H 3.1049 -0.3432 -0.5598
H 1.4128 -3.0537 1.9720
C -1.5349 0.7523 -1.6084
C 0.0702 -0.4967 -0.4583
C -1.4031 1.5298 -0.4923
H -2.6857 2.7192 0.7535
H -0.2749 -2.7651 1.5396
P 1.2406 -1.8307 -0.1100
C -0.6989 -0.3975 -1.5887
C 0.7140 -2.3125 1.5843
H 3.5181 -1.5481 0.6627
H -1.4107 3.6304 -0.0494
H 2.5484 -0.1307 1.1112
C 2.7413 -0.8620 0.3255
C -2.1114 2.8050 -0.1680
H -2.7974 3.0547 -0.9748
H 0.6849 -1.4619 2.2662
H -2.2108 0.9992 -2.4136
S -0.2483 0.8459 0.5858

Structure: Cc1ccc(P(C)C)s1

23
C8H10O5
O -1.2429 -0.2837 -1.4086
C 2.3767 -2.9322 2.6497
O -0.0452 0.1575 1.4683
C -2.3665 1.8122 -1.4188
C 1.8774 -1.2292 1.1589
C -1.1379 0.9098 -1.2378
H 0.4541 2.1976 -1.7454
O 1.4839 -1.8874 2.2388
C 0.1554 1.5948 -0.8856
C 1.2307 0.5976 -0.5148
C -3.6756 1.1219 -1.6431
H -4.4636 1.8616 -1.7350
O 2.8866 -1.4438 0.5352
H 2.1987 1.0842 -0.3827
H -0.0407 2.3002 -0.0791
H 1.9209 -3.3728 3.5277
H -3.8789 0.4425 -0.8165
C 0.8959 -0.1162 0.7674
O -2.2222 3.0134 -1.3872
H 2.4816 -3.6673 1.8564
H 3.3527 -2.5171 2.8860
H -3.6173 0.5092 -2.5416
H 1.3763 -0.1525 -1.2922

Structure: COC(=O)C(=O)CCC(=O)C(C)=O

36
C9H18N6O2S
C -0.5704 -0.7913 1.2666
H 0.8004 -0.0032 -0.2103
N -0.8866 1.5413 -1.7878
H -0.1668 -0.3366 3.3438
O 0.6517 3.3489 -1.1522
N 3.5716 0.4855 -2.2039
H -3.1087 1.7395 -0.3449
O 0.1251 2.8967 -3.5504
C -0.0311 0.1254 2.3644
H -0.4298 -2.8397 0.6512
H -2.9109 0.0958 -0.9463
N 1.6455 0.1449 -2.9452
H -0.5397 1.0893 2.3790
H -0.2410 -2.5941 2.3753
H 2.0702 -1.6687 1.9836
C -0.2674 -0.2113 -0.1213
H -0.5119 -0.9589 -0.8851
N 2.8315 -0.3944 -2.8542
N 2.9442 1.5918 -1.8453
S 0.3611 2.4597 -2.2199
H 1.8913 -3.3014 1.3598
N -2.8651 0.2678 1.1148
C -2.5583 0.8119 -0.1953
C 1.7370 1.3465 -2.3293
C 0.0400 -2.1922 1.3973
H 4.5435 0.3210 -1.9997
H -1.1941 0.9308 -2.5336
H -0.7397 1.8694 0.2312
C -1.0661 1.0552 -0.4151
H 1.0310 0.3272 2.2284
H -2.3435 -1.2701 2.4121
C 1.5537 -2.2732 1.2391
H -2.7092 0.9693 1.8263
C -2.0949 -0.9328 1.4040
H 1.8723 -1.9402 0.2514
H -2.4347 -1.7099 0.7116

Structure: CC[C@]1(C)CNC[C@H](NS(=O)(=O)c2nn[nH]n2)C1